# Reaction enthalpies from bond strengths (computed, gas phase, 298.15 K, bond dissociation enthalpies in kcal/mol, machine-learned potential, ±0.6 kcal/mol)

C#CC1CC(C(=O)O)CCC1C(=O)O + ClCl -> C#CCl + O=C(O)C1CCC(C(=O)O)C(Cl)C1: ΔH -12.8 kcal/mol
  broken: C-C in C#CC1CC(C(=O)O)CCC1C(=O)O 124.2, Cl-Cl in ClCl 57.8
  formed: C-Cl in C#CCl 109.6, C-Cl in O=C(O)C1CCC(C(=O)O)C(Cl)C1 85.2